Electron affinities of radicals (computed, gas phase, 298.15 K, ±2 kJ/mol)

radical                        anion                           electron affinity (kJ/mol)
[NH]c1ncc[nH]1                 [NH-]c1ncc[nH]1                 141.4
[NH]c1nc(F)c[nH]1              [NH-]c1nc(F)c[nH]1              163.9
[NH]c1nc(S)c[nH]1              [NH-]c1nc(S)c[nH]1              165.2
Nc1nc([S])c[nH]1               Nc1nc([S-])c[nH]1               171.2
NC1=NC=C[N]1                   Nc1ncc[n-]1                     183.2
NC1=NC(F)=C[N]1                Nc1nc(F)c[n-]1                  193.2
NC1=NC(S)=C[N]1                Nc1nc(S)c[n-]1                  199.0
[O]c1nc(C(=O)O)c[nH]1          O=C(O)c1c[nH]c([O-])n1          282.3
O=C(O)C1=C[N]C(O)=N1           O=C(O)c1c[n-]c(O)n1             315.7
[O]C(=O)c1c[nH]cn1             O=C([O-])c1c[nH]cn1             319.4
O=C(O)C1=NC(C2CC2)=C[N]1       O=C(O)c1nc(C2CC2)c[n-]1         319.9
[O]C(=O)c1c[nH]c(O)n1          O=C([O-])c1c[nH]c(O)n1          322.5
[O]C(=O)c1c[nH]c(-c2ccccc2)n1  O=C([O-])c1c[nH]c(-c2ccccc2)n1  328.8
O=C(O)C1=C[N]C(c2ccccc2)=N1    O=C(O)c1c[n-]c(-c2ccccc2)n1     335.2
[O]C(=O)c1c[nH]c(F)n1          O=C([O-])c1c[nH]c(F)n1          338.9
O=C(O)C1=NC(c2ccccc2)=C[N]1    O=C(O)c1nc(-c2ccccc2)c[n-]1     339.1
O=C(O)C1=NC(Cc2ccccc2)=C[N]1   O=C(O)c1nc(Cc2ccccc2)c[n-]1     339.4
O=C(O)C1=C[N]C=N1              O=C(O)c1c[n-]cn1                349.0
O=C(O)C1=C[N]C(F)=N1           O=C(O)c1c[n-]c(F)n1             360.2
O=C(O)C1=NC(Br)=C[N]1          O=C(O)c1nc(Br)c[n-]1            369.2
[O]C(=O)c1nc(C2CC2)c[nH]1      O=C([O-])c1nc(C2CC2)c[nH]1      373.4
[O]C(=O)c1nc(Cc2ccccc2)c[nH]1  O=C([O-])c1nc(Cc2ccccc2)c[nH]1  378.0
[O]C(=O)c1nc(-c2ccccc2)c[nH]1  O=C([O-])c1nc(-c2ccccc2)c[nH]1  388.0
[O]C(=O)c1nc(Br)c[nH]1         O=C([O-])c1nc(Br)c[nH]1         401.5
[O]C(=O)c1nc(C(F)(F)F)c[nH]1   O=C([O-])c1nc(C(F)(F)F)c[nH]1   414.1
O=C(O)C1=NC(C(F)(F)F)=C[N]1    O=C(O)c1nc(C(F)(F)F)c[n-]1      414.3